Reaction enthalpies from bond strengths (calculated, isolated molecules, 298.15 K, bond dissociation enthalpies in kcal/mol, ±0.5 kcal/mol):

O=C(O)CC(=O)CO + hydrogen chloride, Cl → O=C(O)C(Cl)C(=O)CO + hydrogen, [H][H]: ΔH 22.1 kcal/mol
  broken: C-H in O=C(O)CC(=O)CO 92.1, Cl-H in hydrogen chloride, Cl 103.0
  formed: C-Cl in O=C(O)C(Cl)C(=O)CO 68.9, H-H in hydrogen, [H][H] 104.1